Bonds broken and formed (computed, gas phase, 298.15 K, bond dissociation enthalpies in kcal/mol, from a machine-learned potential, ±0.5 kcal/mol)

C=C(C)C(C)C=O + ClCl → C=C(C)C(C)(Cl)C=O + Cl: ΔH -29.4 kcal/mol
  broken: C-H in C=C(C)C(C)C=O 79.3, Cl-Cl in ClCl 57.8
  formed: C-Cl in C=C(C)C(C)(Cl)C=O 63.5, H-Cl in Cl 103.0